Bond dissociation enthalpy by substituent, computed (isolated molecules, 298.15 K, machine-learned potential, ±0.6 kcal/mol)

{"substituent": "methoxy", "molecule": "COc1ccc(C(N)=O)s1", "product": "COc1c[c]c(C(N)=O)s1 + [H]", "bond_dissociation_enthalpy_kcal_per_mol": 113.9}
{"substituent": "amino", "molecule": "NC(=O)c1ccc(N)s1", "product": "NC(=O)c1[c]cc(N)s1 + [H]", "bond_dissociation_enthalpy_kcal_per_mol": 114.0}
{"substituent": "tert-butyl", "molecule": "CC(C)(C)c1ccc(C(N)=O)s1", "product": "CC(C)(C)c1c[c]c(C(N)=O)s1 + [H]", "bond_dissociation_enthalpy_kcal_per_mol": 114.1}
{"substituent": "benzyl", "molecule": "NC(=O)c1ccc(Cc2ccccc2)s1", "product": "NC(=O)c1[c]cc(Cc2ccccc2)s1 + [H]", "bond_dissociation_enthalpy_kcal_per_mol": 114.1}
{"substituent": "acetoxy", "molecule": "CC(=O)Oc1ccc(C(N)=O)s1", "product": "CC(=O)Oc1c[c]c(C(N)=O)s1 + [H]", "bond_dissociation_enthalpy_kcal_per_mol": 114.1}
{"substituent": "hydroxy", "molecule": "NC(=O)c1ccc(O)s1", "product": "NC(=O)c1[c]cc(O)s1 + [H]", "bond_dissociation_enthalpy_kcal_per_mol": 114.2}
{"substituent": "isopropyl", "molecule": "CC(C)c1ccc(C(N)=O)s1", "product": "CC(C)c1c[c]c(C(N)=O)s1 + [H]", "bond_dissociation_enthalpy_kcal_per_mol": 114.2}
{"substituent": "cyclopropyl", "molecule": "NC(=O)c1ccc(C2CC2)s1", "product": "NC(=O)c1[c]cc(C2CC2)s1 + [H]", "bond_dissociation_enthalpy_kcal_per_mol": 114.2}
{"substituent": "bromo", "molecule": "NC(=O)c1ccc(Br)s1", "product": "NC(=O)c1[c]cc(Br)s1 + [H]", "bond_dissociation_enthalpy_kcal_per_mol": 114.3}
{"substituent": "chloro", "molecule": "NC(=O)c1ccc(Cl)s1", "product": "NC(=O)c1[c]cc(Cl)s1 + [H]", "bond_dissociation_enthalpy_kcal_per_mol": 114.4}
{"substituent": "vinyl", "molecule": "C=Cc1ccc(C(N)=O)s1", "product": "C=Cc1c[c]c(C(N)=O)s1 + [H]", "bond_dissociation_enthalpy_kcal_per_mol": 114.4}
{"substituent": "H", "molecule": "NC(=O)c1cccs1", "product": "NC(=O)c1[c]ccs1 + [H]", "bond_dissociation_enthalpy_kcal_per_mol": 114.4}
{"substituent": "aminomethyl", "molecule": "NCc1ccc(C(N)=O)s1", "product": "NCc1c[c]c(C(N)=O)s1 + [H]", "bond_dissociation_enthalpy_kcal_per_mol": 114.6}
{"substituent": "ethynyl", "molecule": "C#Cc1ccc(C(N)=O)s1", "product": "C#Cc1c[c]c(C(N)=O)s1 + [H]", "bond_dissociation_enthalpy_kcal_per_mol": 114.7}
{"substituent": "methoxycarbonyl", "molecule": "COC(=O)c1ccc(C(N)=O)s1", "product": "COC(=O)c1c[c]c(C(N)=O)s1 + [H]", "bond_dissociation_enthalpy_kcal_per_mol": 114.7}
{"substituent": "methylsulfonyl", "molecule": "CS(=O)(=O)c1ccc(C(N)=O)s1", "product": "CS(=O)(=O)c1c[c]c(C(N)=O)s1 + [H]", "bond_dissociation_enthalpy_kcal_per_mol": 114.8}
{"substituent": "acetamido", "molecule": "CC(=O)Nc1ccc(C(N)=O)s1", "product": "CC(=O)Nc1c[c]c(C(N)=O)s1 + [H]", "bond_dissociation_enthalpy_kcal_per_mol": 114.9}
{"substituent": "acetyl", "molecule": "CC(=O)c1ccc(C(N)=O)s1", "product": "CC(=O)c1c[c]c(C(N)=O)s1 + [H]", "bond_dissociation_enthalpy_kcal_per_mol": 115.1}
{"substituent": "formyl", "molecule": "NC(=O)c1ccc(C=O)s1", "product": "NC(=O)c1[c]cc(C=O)s1 + [H]", "bond_dissociation_enthalpy_kcal_per_mol": 115.1}
{"substituent": "cyano", "molecule": "N#Cc1ccc(C(N)=O)s1", "product": "N#Cc1c[c]c(C(N)=O)s1 + [H]", "bond_dissociation_enthalpy_kcal_per_mol": 115.2}